Enthalpies of homolysis, computed (isolated molecules, 298.15 K, machine-learned potential, ±2 kJ/mol):

**COC(=O)COC(=O)NCC(=O)O**

bond: radicals formed; enthalpy of homolysis (kJ/mol)
- C-H: COC(=O)COC(=O)N[CH]C(=O)O + [H]; 351.5
- C-O: [CH2]C(=O)OC + [O]C(=O)NCC(=O)O; 351.6
- C-C: [CH2]NC(=O)OCC(=O)OC + O=[C]O; 361.2
- C-O: [CH3] + [O]C(=O)COC(=O)NCC(=O)O; 374.9
- C-C: CO[C]=O + [CH2]OC(=O)NCC(=O)O; 380.8
- C-N: COC(=O)COC([NH])=O + [CH2]C(=O)O; 385.9
- C-H: COC(=O)[CH]OC(=O)NCC(=O)O + [H]; 396.8
- C-H: [CH2]OC(=O)COC(=O)NCC(=O)O + [H]; 418.1
- C-O: C[O] + O=[C]COC(=O)NCC(=O)O; 420.2
- C-O: COC(=O)C[O] + O=[C]NCC(=O)O; 425.5
- C-N: COC(=O)CO[C]=O + [NH]CC(=O)O; 432.4
- C-O: COC(=O)COC(=O)NC[C]=O + [OH]; 461.3
- N-H: COC(=O)COC(=O)[N]CC(=O)O + [H]; 466.0
- O-H: COC(=O)COC(=O)NCC([O])=O + [H]; 470.4

**COC(=O)COC(=O)NCC(C)=O**

- C-C: [CH2]NC(=O)OCC(=O)OC + C[C]=O; 326.0
- C-H: COC(=O)COC(=O)N[CH]C(C)=O + [H]; 340.8
- C-O: [CH2]C(=O)OC + CC(=O)CNC([O])=O; 346.6
- C-C: COC(=O)COC(=O)NC[C]=O + [CH3]; 360.9
- C-O: [CH3] + CC(=O)CNC(=O)OCC([O])=O; 370.8
- C-C: CO[C]=O + [CH2]OC(=O)NCC(C)=O; 377.4
- C-N: COC(=O)COC([NH])=O + [CH2]C(C)=O; 381.3
- C-H: COC(=O)[CH]OC(=O)NCC(C)=O + [H]; 383.5
- C-H: [CH2]C(=O)CNC(=O)OCC(=O)OC + [H]; 400.7
- C-H: [CH2]OC(=O)COC(=O)NCC(C)=O + [H]; 414.7
- C-O: C[O] + CC(=O)CNC(=O)OC[C]=O; 416.6
- C-O: COC(=O)C[O] + CC(=O)CN[C]=O; 421.6
- C-N: COC(=O)CO[C]=O + CC(=O)C[NH]; 432.6
- N-H: COC(=O)COC(=O)[N]CC(C)=O + [H]; 457.0